**Calculated vibrations of CC[C@@]1(F)CC[C@@H](C(F)F)[C@@H](F)N1, C8H13F4N (isolated molecules, harmonic)**

Vibrational wavenumbers, cm⁻¹: 61, 71, 93, 140, 155, 181, 221, 242, 267, 284, 317, 378, 402, 431, 455, 505, 529, 550, 578, 629, 714, 730, 750, 796, 834, 896, 962, 974, 995, 1016, 1040, 1078, 1084, 1105, 1125, 1152, 1171, 1186, 1202, 1241, 1248, 1283, 1307, 1337, 1346, 1368, 1380, 1385, 1397, 1405, 1413, 1433, 1459, 1482, 1494, 1508, 1512, 1521, 1530, 3047, 3050, 3054, 3060, 3068, 3103, 3112, 3117, 3123, 3124, 3127, 3130, 3569
Zero-point energy: 562.4 kJ/mol
Entropy at 298.15 K (vibrations below 60 cm^-1 counted as 60): 460.8 J/(mol K)
Rotational constants (GHz): 1.544, 0.476, 0.428